**Calculated enthalpies of homolysis (isolated molecules, 298.15 K, ±2 kJ/mol)**

**NCOC(=O)NCS**

bond	radicals formed	enthalpy of homolysis (kJ/mol)
C-S	[CH2]NC(=O)OCN + sulfanyl radical, [SH]	283
S-H	NCOC(=O)NC[S] + hydrogen atom, [H]	368
C-O	[CH2]N + [O]C(=O)NCS	371
C-N	[NH]C(=O)OCN + [CH2]S	374
C-N	amino radical, [NH2] + [CH2]OC(=O)NCS	380
C-H	NCOC(=O)N[CH]S + hydrogen atom, [H]	387
C-H	N[CH]OC(=O)NCS + hydrogen atom, [H]	407
C-O	NC[O] + O=[C]NCS	418
C-N	NCO[C]=O + [NH]CS	420
N-H	[NH]COC(=O)NCS + hydrogen atom, [H]	432
N-H	NCOC(=O)[N]CS + hydrogen atom, [H]	451

**NCOC(=O)NC[N+](=O)[O-]**

bond	radicals formed	enthalpy of homolysis (kJ/mol)
C-N	[CH2]NC(=O)OCN + O=[N+][O-]	228
C-H	NCOC(=O)N[CH][N+](=O)[O-] + hydrogen atom, [H]	370
C-O	[CH2]N + [O]C(=O)NC[N+](=O)[O-]	378
C-N	amino radical, [NH2] + [CH2]OC(=O)NC[N+](=O)[O-]	383
C-N	[NH]C(=O)OCN + [CH2][N+](=O)[O-]	403
C-H	N[CH]OC(=O)NC[N+](=O)[O-] + hydrogen atom, [H]	409
C-N	NCO[C]=O + [NH]C[N+](=O)[O-]	420
C-O	NC[O] + O=[C]NC[N+](=O)[O-]	427
N-H	[NH]COC(=O)NC[N+](=O)[O-] + hydrogen atom, [H]	435
N-H	NCOC(=O)[N]C[N+](=O)[O-] + hydrogen atom, [H]	466